Enthalpies of homolysis (calculated, gas phase, 298.15 K, machine-learned potential, ±2 kJ/mol)

N#Cc1ccc(C2=CC(=O)OC2=O)cc1:

bond: radicals formed | enthalpy of homolysis (kJ/mol)
- C-H: N#Cc1c[c]c(C2=CC(=O)OC2=O)cc1 + [H] | 472.8
- C-H: N#Cc1[c]cc(C2=CC(=O)OC2=O)cc1 + [H] | 481.0
- C-H: N#Cc1ccc(C2=[C]C(=O)OC2=O)cc1 + [H] | 495.6
- C-C: N#Cc1cc[c]cc1 + O=C1[C]=CC(=O)O1 | 523.9
- C-C: [C]#N + O=C1C=C(c2cc[c]cc2)C(=O)O1 | 553.0

NC(=O)C1=CC(=O)OC1=O:

- C-N: [NH2] + O=[C]C1=CC(=O)OC1=O | 396.3
- C-C: N[C]=O + O=C1[C]=CC(=O)O1 | 451.5
- N-H: [NH]C(=O)C1=CC(=O)OC1=O + [H] | 497.2
- C-H: NC(=O)C1=[C]C(=O)OC1=O + [H] | 507.1

NCC1=CC(=O)OC1=O:

- C-H: N[CH]C1=CC(=O)OC1=O + [H] | 284.8
- C-N: [NH2] + [CH2]C1=CC(=O)OC1=O | 299.0
- N-H: [NH]CC1=CC(=O)OC1=O + [H] | 420.4
- C-C: [CH2]N + O=C1[C]=CC(=O)O1 | 439.5
- C-H: NCC1=[C]C(=O)OC1=O + [H] | 498.2